# Conformers, computed (isolated molecules, atoms numbered as in the SMILES, hydrogens last, machine-learned potential, ±0.4 kJ/mol)

## CBCc1ccccc1

conformer	shape	relative energy (kJ/mol)
1	C1-B2-C3-C4 93°; B2-C3-C4-C5 84°	0.0
2	C1-B2-C3-C4 0°; B2-C3-C4-C5 88°	0.7
3	C1-B2-C3-C4 158°; B2-C3-C4-C5 -113°	2.9
4	C1-B2-C3-C4 179°; B2-C3-C4-C5 89°	4.1

## OCCc1ccc(Br)s1

conformer	shape	relative energy (kJ/mol)
1	H10-O1-C2-C3 58°; O1-C2-C3-C4 -62°; C2-C3-C4-C5 92°	0.0
2	H10-O1-C2-C3 -162°; O1-C2-C3-C4 71°; C2-C3-C4-C5 124°	4.4
3	H10-O1-C2-C3 179°; O1-C2-C3-C4 -180°; C2-C3-C4-C5 95°	5.8
4	H10-O1-C2-C3 -67°; O1-C2-C3-C4 -177°; C2-C3-C4-C5 104°	6.5
5	H10-O1-C2-C3 172°; O1-C2-C3-C4 -68°; C2-C3-C4-C5 78°	7.0

16
OCCc1ccc(Br)s1 conformer 1, 0.0 kJ/mol
O 1.738 -0.828 1.568
C 0.384 -1.006 1.930
C -0.502 -1.291 0.718
C -0.489 -0.156 -0.256
C 0.328 0.018 -1.339
C 0.132 1.262 -2.007
C -0.835 2.006 -1.402
Br -1.449 3.689 -1.927
S -1.512 1.217 -0.036
H 1.778 -0.100 0.941
H 0.362 -1.857 2.608
H 0.004 -0.132 2.467
H -1.519 -1.494 1.059
H -0.133 -2.185 0.215
H 1.041 -0.729 -1.655
H 0.670 1.586 -2.884

16
OCCc1ccc(Br)s1 conformer 2, 4.4 kJ/mol
O 1.175 -1.369 -1.903
C 0.313 -1.945 -0.930
C 0.598 -1.250 0.387
C 0.120 0.168 0.433
C -0.730 0.718 1.352
C -0.995 2.100 1.135
C -0.322 2.562 0.046
Br -0.371 4.297 -0.647
S 0.615 1.349 -0.727
H 0.840 -1.574 -2.777
H -0.735 -1.803 -1.206
H 0.509 -3.016 -0.833
H 1.674 -1.302 0.567
H 0.104 -1.793 1.194
H -1.152 0.148 2.167
H -1.643 2.711 1.742

16
OCCc1ccc(Br)s1 conformer 3, 5.8 kJ/mol
O 2.817 1.455 -0.953
C 1.684 0.602 -0.928
C 0.820 1.033 0.244
C -0.410 0.191 0.365
C -0.603 -0.919 1.138
C -1.878 -1.526 0.958
C -2.625 -0.852 0.040
Br -4.364 -1.258 -0.508
S -1.801 0.507 -0.606
H 3.380 1.192 -1.682
H 1.112 0.679 -1.857
H 1.980 -0.443 -0.796
H 0.565 2.086 0.121
H 1.402 0.946 1.162
H 0.147 -1.290 1.822
H -2.226 -2.403 1.479

16
OCCc1ccc(Br)s1 conformer 4, 6.5 kJ/mol
O 2.474 0.773 -2.163
C 1.770 0.303 -1.029
C 0.258 0.369 -1.223
C -0.491 -0.064 -0.004
C -1.142 0.715 0.910
C -1.717 -0.024 1.984
C -1.479 -1.358 1.855
Br -2.032 -2.717 3.009
S -0.569 -1.729 0.448
H 2.328 0.160 -2.886
H 2.061 0.949 -0.203
H 2.070 -0.718 -0.773
H -0.021 -0.248 -2.081
H -0.021 1.396 -1.461
H -1.215 1.788 0.814
H -2.275 0.404 2.802

## OCc1cccnc1Cc1ccccc1

conformer	shape	relative energy (kJ/mol)
1	H16-O1-C2-C3 66°; O1-C2-C3-C4 81°; N7-C8-C9-C10 -113°; C8-C9-C10-C11 -132°	0.0
2	H16-O1-C2-C3 -57°; O1-C2-C3-C4 113°; N7-C8-C9-C10 101°; C8-C9-C10-C11 -55°	3.5
3	H16-O1-C2-C3 172°; O1-C2-C3-C4 -7°; N7-C8-C9-C10 -109°; C8-C9-C10-C11 47°	5.5
4	H16-O1-C2-C3 -172°; O1-C2-C3-C4 -112°; N7-C8-C9-C10 -109°; C8-C9-C10-C11 -139°	7.8

## NCC(=O)Cc1cccs1

conformer	shape	relative energy (kJ/mol)
1	H11-N1-C2-C3 -68°; N1-C2-C3-O4 -9°; C2-C3-C5-C6 -76°; C3-C5-C6-C7 -61°	0.0
2	H11-N1-C2-C3 -53°; N1-C2-C3-O4 -1°; C2-C3-C5-C6 53°; C3-C5-C6-C7 -108°	0.2
3	H11-N1-C2-C3 -24°; N1-C2-C3-O4 15°; C2-C3-C5-C6 -43°; C3-C5-C6-C7 103°	1.9
4	H11-N1-C2-C3 -26°; N1-C2-C3-O4 15°; C2-C3-C5-C6 -51°; C3-C5-C6-C7 -77°	3.0
5	H11-N1-C2-C3 -34°; N1-C2-C3-O4 17°; C2-C3-C5-C6 74°; C3-C5-C6-C7 58°	3.6

19
NCC(=O)Cc1cccs1 conformer 1, 0.0 kJ/mol
N 1.986 1.454 2.039
C 0.665 1.344 1.462
C 0.589 1.489 -0.048
O 1.541 1.834 -0.709
C -0.748 1.160 -0.690
C -0.919 -0.332 -0.741
C -0.132 -1.239 -1.397
C -0.553 -2.582 -1.194
C -1.647 -2.670 -0.381
S -2.167 -1.123 0.134
H 2.542 0.656 1.760
H 2.455 2.258 1.641
H 0.012 2.114 1.884
H 0.215 0.389 1.740
H -0.757 1.584 -1.693
H -1.557 1.609 -0.112
H 0.716 -0.949 -1.999
H -0.066 -3.441 -1.629
H -2.175 -3.554 -0.066

19
NCC(=O)Cc1cccs1 conformer 2, 0.2 kJ/mol
N 0.730 -3.023 -0.882
C 0.595 -1.585 -0.800
C 1.457 -0.902 0.249
O 2.192 -1.529 0.978
C 1.375 0.617 0.330
C -0.029 1.121 0.463
C -0.789 1.771 -0.469
C -2.111 2.042 -0.018
C -2.330 1.587 1.249
S -0.935 0.836 1.899
H 1.708 -3.262 -0.985
H 0.451 -3.434 -0.000
H -0.447 -1.323 -0.606
H 0.832 -1.134 -1.768
H 1.797 1.026 -0.591
H 2.003 0.933 1.161
H -0.412 2.043 -1.444
H -2.859 2.553 -0.605
H -3.228 1.664 1.839

19
NCC(=O)Cc1cccs1 conformer 3, 1.9 kJ/mol
N -2.410 -2.163 0.131
C -1.242 -1.314 0.024
C -1.487 -0.179 -0.943
O -2.602 0.106 -1.317
C -0.270 0.583 -1.443
C 0.724 0.904 -0.372
C 1.922 0.296 -0.116
C 2.583 0.827 1.027
C 1.870 1.828 1.620
S 0.402 2.132 0.791
H -3.228 -1.623 -0.122
H -2.533 -2.501 1.073
H -0.934 -0.846 0.968
H -0.372 -1.876 -0.327
H 0.219 -0.047 -2.190
H -0.633 1.477 -1.947
H 2.315 -0.502 -0.728
H 3.541 0.486 1.386
H 2.134 2.411 2.485

19
NCC(=O)Cc1cccs1 conformer 4, 3.0 kJ/mol
N 2.176 -2.425 0.371
C 1.239 -1.429 -0.103
C -0.110 -1.603 0.556
O -0.247 -2.284 1.547
C -1.291 -0.882 -0.073
C -1.024 0.573 -0.315
C -1.035 1.585 0.606
C -0.677 2.844 0.051
C -0.400 2.765 -1.284
S -0.578 1.165 -1.865
H 1.899 -2.719 1.299
H 3.112 -2.053 0.422
H 1.538 -0.391 0.093
H 1.101 -1.501 -1.186
H -2.142 -1.009 0.593
H -1.523 -1.385 -1.014
H -1.291 1.429 1.643
H -0.634 3.763 0.613
H -0.113 3.557 -1.954